Relaxed molecules: computed positions (Å); atoms in the order of the SMILES, hydrogens last

27
C11H10ClF5
F -2.234 -1.013 -2.844
C -1.018 -1.515 -3.188
F -1.196 -2.819 -3.498
C -0.087 -1.360 -2.003
Cl 1.563 -1.772 -2.554
C -0.505 -2.207 -0.817
C 0.358 -1.975 0.426
C 0.360 -0.537 0.864
C -0.772 0.023 1.461
C -0.797 1.359 1.830
C 0.322 2.156 1.604
C 0.287 3.612 1.957
F 1.494 4.072 2.302
F -0.131 4.361 0.925
F -0.541 3.862 2.976
C 1.457 1.617 1.012
C 1.470 0.276 0.644
H -0.667 -0.994 -4.077
H -0.062 -0.304 -1.741
H -1.544 -1.956 -0.595
H -0.473 -3.258 -1.102
H 1.379 -2.298 0.225
H -0.028 -2.606 1.228
H -1.640 -0.597 1.644
H -1.673 1.781 2.299
H 2.325 2.237 0.844
H 2.353 -0.144 0.182

Bonds of each atom but hydrogen, with their lengths:
F1: C2 1.360
C2: F1 1.360, F3 1.352, C4 1.515, H18 1.089
F3: C2 1.352
C4: C2 1.515, Cl5 1.788, C6 1.516, H19 1.088
Cl5: C4 1.788
C6: C4 1.516, C7 1.531, H20 1.092, H21 1.089
C7: C6 1.531, C8 1.503, H22 1.090, H23 1.091
C8: C7 1.503, C9 1.397, C17 1.393
C9: C8 1.397, C10 1.386, H24 1.082
C10: C9 1.386, C11 1.392, H25 1.080
C11: C10 1.392, C12 1.499, C16 1.389
C12: C11 1.499, F13 1.337, F14 1.342, F15 1.337
F13: C12 1.337
F14: C12 1.342
F15: C12 1.337
C16: C11 1.389, C17 1.391, H26 1.080
C17: C8 1.393, C16 1.391, H27 1.081

Aromatic bonds: C8:C9, C8:C17, C9:C10, C10:C11, C11:C16, C16:C17

SMILES: FC(F)[C@H](Cl)CCc1ccc(C(F)(F)F)cc1

23
C9H11NO2
C 2.755 -0.013 -2.651
C 2.480 -0.765 -1.590
C 1.259 -0.551 -0.749
C 1.638 -0.184 0.637
N 1.896 0.099 1.730
O 0.511 -1.746 -0.761
C -0.672 -1.708 0.048
C -1.631 -0.655 -0.408
C -2.033 0.407 0.300
C -1.622 0.763 1.669
C -1.552 2.173 2.066
O -2.656 1.365 2.466
H 2.103 0.796 -2.951
H 3.641 -0.187 -3.244
H 3.125 -1.578 -1.286
H 0.674 0.285 -1.147
H -0.393 -1.583 1.095
H -1.104 -2.698 -0.076
H -2.011 -0.777 -1.415
H -2.744 1.095 -0.144
H -0.998 0.070 2.216
H -0.873 2.456 2.859
H -1.788 2.937 1.335

Bonds of each atom but hydrogen, with their lengths:
C1: C2 1.329, H13 1.081, H14 1.080
C2: C1 1.329, C3 1.498, H15 1.081
C3: C2 1.498, C4 1.483, O6 1.410, H16 1.095
C4: C3 1.483, N5 1.158
N5: C4 1.158
O6: C3 1.410, C7 1.434
C7: O6 1.434, C8 1.495, H17 1.091, H18 1.087
C8: C7 1.495, C9 1.338, H19 1.083
C9: C8 1.338, C10 1.473, H20 1.084
C10: C9 1.473, C11 1.466, O12 1.438, H21 1.081
C11: C10 1.466, O12 1.425, H22 1.082, H23 1.083
O12: C10 1.438, C11 1.425

Double bonds: C1=C2, C8=C9
Triple bond: C4#N5

SMILES: C=C[C@H](C#N)OC/C=C\[C@H]1CO1

29
C14H14O
C 0.809 3.168 -3.452
C -0.483 2.964 -2.979
C -0.798 1.794 -2.297
C 0.170 0.815 -2.081
C -0.167 -0.431 -1.308
C -0.041 -0.217 0.160
C 0.326 0.837 0.928
C 0.226 0.397 2.292
C -0.192 -0.893 2.251
C -0.476 -1.886 3.288
C -0.108 -3.332 3.068
C -1.549 -2.922 3.068
O -0.361 -1.285 0.953
C 1.461 1.028 -2.557
C 1.780 2.196 -3.242
H 1.055 4.076 -3.984
H -1.244 3.715 -3.140
H -1.803 1.638 -1.925
H 0.488 -1.249 -1.612
H -1.189 -0.747 -1.534
H 0.625 1.805 0.567
H 0.438 0.964 3.182
H -0.366 -1.502 4.291
H 0.339 -3.577 2.117
H 0.268 -3.884 3.916
H -2.057 -2.896 2.116
H -2.159 -3.194 3.915
H 2.220 0.274 -2.391
H 2.786 2.346 -3.608

Bonds of each atom but hydrogen, with their lengths:
C1: C2 1.391, C15 1.390, H16 1.081
C2: C1 1.391, C3 1.390, H17 1.081
C3: C2 1.390, C4 1.394, H18 1.083
C4: C3 1.394, C5 1.505, C14 1.392
C5: C4 1.505, C6 1.489, H19 1.091, H20 1.093
C6: C5 1.489, C7 1.355, O13 1.368
C7: C6 1.355, C8 1.437, H21 1.076
C8: C7 1.437, C9 1.357, H22 1.076
C9: C8 1.357, C10 1.464, O13 1.366
C10: C9 1.464, C11 1.508, C12 1.508, H23 1.080
C11: C10 1.508, C12 1.498, H24 1.079, H25 1.079
C12: C10 1.508, C11 1.498, H26 1.079, H27 1.079
O13: C6 1.368, C9 1.366
C14: C4 1.392, C15 1.391, H28 1.083
C15: C1 1.390, C14 1.391, H29 1.081

Aromatic bonds: C1:C2, C1:C15, C2:C3, C3:C4, C4:C14, C6:C7, C6:O13, C7:C8, C8:C9, C9:O13, C14:C15

SMILES: c1ccc(Cc2ccc(C3CC3)o2)cc1

21
C10H9BrO
Br -5.162 0.625 -0.134
C -3.363 0.335 -0.533
C -2.740 -0.396 -1.461
C -1.388 0.109 -1.023
O -0.548 -0.931 -0.578
C 0.658 -0.570 -0.052
C 1.078 0.747 0.115
C 2.334 0.999 0.665
C 3.164 -0.042 1.051
C 2.730 -1.357 0.886
C 1.486 -1.623 0.338
C -2.127 0.921 0.094
H -3.055 -1.065 -2.245
H -0.869 0.734 -1.754
H 0.446 1.575 -0.168
H 2.655 2.023 0.793
H 4.134 0.163 1.479
H 3.365 -2.179 1.185
H 1.135 -2.636 0.202
H -2.035 2.006 0.047
H -1.900 0.562 1.096

Bonds of each atom but hydrogen, with their lengths:
Br1: C2 1.865
C2: Br1 1.865, C3 1.336, C12 1.505
C3: C2 1.336, C4 1.508, H13 1.078
C4: C3 1.508, O5 1.409, C12 1.566, H14 1.093
O5: C4 1.409, C6 1.364
C6: O5 1.364, C7 1.392, C11 1.395
C7: C6 1.392, C8 1.394, H15 1.079
C8: C7 1.394, C9 1.386, H16 1.081
C9: C8 1.386, C10 1.395, H17 1.080
C10: C9 1.395, C11 1.385, H18 1.081
C11: C6 1.395, C10 1.385, H19 1.081
C12: C2 1.505, C4 1.566, H20 1.090, H21 1.088

Double bond: C2=C3
Aromatic bonds: C6:C7, C6:C11, C7:C8, C8:C9, C9:C10, C10:C11

SMILES: BrC1=C[C@H](Oc2ccccc2)C1

29
C12H13NO3
C 1.374 2.329 -0.259
C 0.694 2.336 1.090
C 1.678 2.338 2.236
O 1.041 2.362 3.495
O -0.069 1.114 1.265
C -1.257 1.059 0.640
O -1.737 1.964 0.009
C -1.877 -0.311 0.783
C -1.259 -1.239 -0.233
C -1.598 -1.121 -1.581
C -1.006 -1.936 -2.533
C -0.060 -2.884 -2.138
C 0.559 -3.729 -3.118
N 1.062 -4.411 -3.907
C 0.287 -3.009 -0.793
C -0.310 -2.186 0.149
H 0.638 2.317 -1.059
H 1.984 3.225 -0.371
H 2.018 1.456 -0.353
H 0.004 3.173 1.186
H 2.288 3.238 2.177
H 2.339 1.470 2.143
H 0.472 1.590 3.539
H -2.946 -0.207 0.609
H -1.706 -0.688 1.788
H -2.326 -0.379 -1.883
H -1.268 -1.844 -3.577
H 1.018 -3.746 -0.495
H -0.037 -2.278 1.192

Bonds of each atom but hydrogen, with their lengths:
C1: C2 1.511, H17 1.087, H18 1.090, H19 1.089
C2: C1 1.511, C3 1.510, O5 1.451, H20 1.089
C3: C2 1.510, O4 1.411, H21 1.089, H22 1.095
O4: C3 1.411, H23 0.960
O5: C2 1.451, C6 1.344
C6: O5 1.344, O7 1.203, C8 1.511
O7: C6 1.203
C8: C6 1.511, C9 1.508, H24 1.088, H25 1.087
C9: C8 1.508, C10 1.395, C16 1.394
C10: C9 1.395, C11 1.386, H26 1.082
C11: C10 1.386, C12 1.396, H27 1.080
C12: C11 1.396, C13 1.434, C15 1.395
C13: C12 1.434, N14 1.158
N14: C13 1.158
C15: C12 1.395, C16 1.386, H28 1.080
C16: C9 1.394, C15 1.386, H29 1.082

Double bond: C6=O7
Triple bond: C13#N14
Aromatic bonds: C9:C10, C9:C16, C10:C11, C11:C12, C12:C15, C15:C16

SMILES: C[C@H](CO)OC(=O)Cc1ccc(C#N)cc1

27
C11H13NO2
N 1.066 -0.906 -2.124
C 0.818 -0.448 -1.091
C 0.479 0.152 0.225
O 1.427 -0.245 1.193
C -0.946 -0.278 0.614
C -1.137 -1.748 0.654
C -1.900 -2.613 -0.055
C -1.603 -3.925 0.441
C -0.676 -3.761 1.410
O -0.374 -2.438 1.562
C 0.564 1.666 0.132
C -0.203 2.407 -0.983
C 0.994 3.381 -1.083
C 1.865 2.317 -0.377
H 1.258 -1.165 1.426
H -1.148 0.164 1.592
H -1.653 0.139 -0.104
H -2.584 -2.350 -0.843
H -2.023 -4.859 0.115
H -0.154 -4.437 2.061
H 0.301 2.056 1.117
H -0.282 1.793 -1.880
H -1.180 2.818 -0.739
H 0.847 4.257 -0.455
H 1.296 3.700 -2.077
H 2.583 2.648 0.369
H 2.368 1.673 -1.099

Bonds of each atom but hydrogen, with their lengths:
N1: C2 1.157
C2: N1 1.157, C3 1.486
C3: C2 1.486, O4 1.412, C5 1.538, C11 1.519
O4: C3 1.412, H15 0.964
C5: C3 1.538, C6 1.483, H16 1.092, H17 1.091
C6: C5 1.483, C7 1.354, O10 1.372
C7: C6 1.354, C8 1.434, H18 1.076
C8: C7 1.434, C9 1.351, H19 1.075
C9: C8 1.351, O10 1.366, H20 1.074
O10: C6 1.372, C9 1.366
C11: C3 1.519, C12 1.543, C14 1.541, H21 1.092
C12: C11 1.543, C13 1.546, H22 1.090, H23 1.088
C13: C12 1.546, C14 1.546, H24 1.088, H25 1.087
C14: C11 1.541, C13 1.546, H26 1.087, H27 1.090

Triple bond: N1#C2
Aromatic bonds: C6:C7, C6:O10, C7:C8, C8:C9, C9:O10

SMILES: N#C[C@](O)(Cc1ccco1)C1CCC1